**Reaction thermochemistry, computed (isolated molecules, 298.15 K, ±0.9 kcal/mol)**

| reaction | type | ΔH (kcal/mol) | Gibbs energy of reaction (kcal/mol) |
| --- | --- | --- | --- |
| CSC1CCC(NC(C)=O)CC1C(C)=O + O ⇌ CSC1CCC(NC(C)=O)CC1C(C)(O)O | hydration of the carbonyl group | -3.5 | 9.2 |
| CSC1CCC(NC(C)=O)CC1C(C)=O + CO ⇌ COC(C)(O)C1CC(NC(C)=O)CCC1SC | addition of methanol to the carbonyl group | -8.1 | 5.7 |
| C=COCC(=C)Oc1ccccc1 + BrBr ⇌ C=C(COC(Br)CBr)Oc1ccccc1 | addition of bromine to the C=C bond | -29.5 | -17.4 |
| C=COCC(=C)Oc1ccccc1 + ClCl ⇌ C=COCC(=C)Oc1ccccc1Cl + Cl | chlorination of the aromatic ring | -27.7 | -26.7 |
| OCc1nc2ccc(-c3ccccc3)cc2[nH]1 + ClCl ⇌ OC(Cl)c1nc2ccc(-c3ccccc3)cc2[nH]1 + Cl | chlorination of a saturated carbon | -33.1 | -31.9 |
| OCc1nc2ccc(-c3ccccc3)cc2[nH]1 + C ⇌ CO + Cc1nc2ccc(-c3ccccc3)cc2[nH]1 | exchange of groups with methane | 4.5 | 2.2 |